# Reaction enthalpies from bond strengths (computed, isolated molecules, 298.15 K, bond dissociation enthalpies in kJ/mol, machine-learned potential, ±2 kJ/mol)

C=CC=C(CC#N)C(=O)C1CC1 + Br → O=C(Br)C1CC1 + C=CC=CCC#N
Broken: C-C in C=CC=C(CC#N)C(=O)C1CC1 402.5, Br-H in Br 364.7
Formed: C-Br in O=C(Br)C1CC1 291.2, C-H in C=CC=CCC#N 464.8
ΔH = 767.2 - 756.0 = 11.2 kJ/mol